Relaxed molecules, computed positions (Å). Atoms in the order of the SMILES, hydrogens last

FC/C=C/COc1ccccc1

23
FC/C=C/COc1ccccc1
F 4.351 1.436 -2.171
C 3.145 1.213 -2.812
C 2.084 0.801 -1.851
C 2.279 0.672 -0.543
C 1.230 0.265 0.435
O 0.011 0.037 -0.240
C -1.056 -0.346 0.515
C -1.019 -0.524 1.896
C -2.178 -0.922 2.563
C -3.360 -1.141 1.873
C -3.384 -0.959 0.491
C -2.243 -0.564 -0.187
H 3.310 0.438 -3.563
H 2.868 2.136 -3.324
H 1.108 0.606 -2.277
H 3.258 0.869 -0.122
H 1.101 1.049 1.189
H 1.543 -0.645 0.958
H -0.113 -0.361 2.456
H -2.143 -1.059 3.635
H -4.250 -1.449 2.399
H -4.298 -1.126 -0.062
H -2.245 -0.421 -1.258

Double bond: C3=C4
Aromatic bonds: C7:C8, C7:C12, C8:C9, C9:C10, C10:C11, C11:C12

Angles: F1–C2–C3 111°, C2–C3–C4 124°, C3–C4–C5 125°, C4–C5–O6 110°, C5–O6–C7 117°, O6–C7–C8 124°, O6–C7–C12 116°, C8–C7–C12 120°, C7–C8–C9 119°, C8–C9–C10 121°, C9–C10–C11 119°, C10–C11–C12 121°, C7–C12–C11 120°

CC(=O)CCOS(C)(=O)=O

20
CC(=O)CCOS(C)(=O)=O
C 0.497 -0.341 -2.990
C 0.159 0.265 -1.658
O 0.935 0.972 -1.053
C -1.218 -0.048 -1.103
C -1.315 0.223 0.374
O -0.511 -0.789 1.022
S 0.032 -0.465 2.475
C 1.510 0.418 2.124
O 0.367 -1.723 3.039
O -0.888 0.412 3.119
H 1.400 0.110 -3.389
H -0.330 -0.222 -3.689
H 0.655 -1.413 -2.857
H -1.482 -1.083 -1.324
H -1.937 0.580 -1.639
H -0.929 1.212 0.611
H -2.334 0.138 0.743
H 1.918 0.733 3.082
H 1.277 1.275 1.499
H 2.193 -0.251 1.612

Double bonds: C2=O3, S7=O9, S7=O10

Angles: C1–C2–O3 122°, C1–C2–C4 116°, O3–C2–C4 121°, C2–C4–C5 112°, C4–C5–O6 106°, C5–O6–S7 117°, O6–S7–C8 102°, O6–S7–O9 105°, O6–S7–O10 109°, C8–S7–O9 109°, C8–S7–O10 109°, O9–S7–O10 121°

CS(=O)(=O)CC(=O)O/N=C\c1ccco1

24
CS(=O)(=O)CC(=O)O/N=C\c1ccco1
C 0.338 2.827 2.313
S 1.357 1.533 1.692
O 0.650 0.291 1.827
O 2.671 1.677 2.238
C 1.486 1.884 -0.055
C 0.147 1.801 -0.747
O -0.647 2.694 -0.787
O -0.011 0.564 -1.262
N -1.172 0.463 -2.084
C -1.569 -0.756 -2.107
C -1.089 -1.909 -1.389
C -0.232 -2.144 -0.350
C -0.286 -3.545 -0.104
C -1.164 -4.057 -1.004
O -1.670 -3.083 -1.792
H 0.200 2.606 3.369
H -0.612 2.824 1.786
H 0.856 3.774 2.186
H 1.895 2.886 -0.164
H 2.190 1.141 -0.425
H -2.405 -0.919 -2.777
H 0.331 -1.406 0.193
H 0.254 -4.094 0.647
H -1.517 -5.052 -1.204

Double bonds: S2=O3, S2=O4, C6=O7, N9=C10
Aromatic bonds: C11:C12, C11:O15, C12:C13, C13:C14, C14:O15

Angles: C1–S2–O3 109°, C1–S2–O4 109°, C1–S2–C5 104°, O3–S2–O4 120°, O3–S2–C5 107°, O4–S2–C5 107°, S2–C5–C6 112°, C5–C6–O7 124°, C5–C6–O8 109°, O7–C6–O8 126°, C6–O8–N9 112°, O8–N9–C10 109°, N9–C10–C11 130°, C10–C11–C12 136°, C10–C11–O15 113°, C12–C11–O15 110°, C11–C12–C13 106°, C12–C13–C14 106°, C13–C14–O15 111°, C11–O15–C14 107°

O=C(CCc1ccccc1)OC[C@@H]1CO1

29
O=C(CCc1ccccc1)OC[C@@H]1CO1
O -1.214 2.166 0.281
C -0.036 1.952 0.399
C 1.018 2.270 -0.628
C 1.863 1.045 -1.002
C 1.011 -0.096 -1.488
C 0.473 -0.081 -2.776
C -0.361 -1.102 -3.210
C -0.675 -2.156 -2.357
C -0.143 -2.183 -1.073
C 0.696 -1.159 -0.643
O 0.508 1.386 1.497
C -0.431 1.008 2.514
C -1.106 -0.283 2.174
C -1.498 -1.200 3.242
O -0.344 -1.465 2.442
H 0.498 2.665 -1.499
H 1.662 3.052 -0.222
H 2.567 1.344 -1.779
H 2.443 0.730 -0.136
H 0.713 0.737 -3.444
H -0.767 -1.078 -4.212
H -1.327 -2.950 -2.692
H -0.380 -2.994 -0.398
H 1.101 -1.187 0.360
H -1.167 1.800 2.640
H 0.161 0.889 3.417
H -1.648 -0.305 1.239
H -1.287 -0.937 4.272
H -2.332 -1.870 3.084

Double bond: O1=C2
Aromatic bonds: C5:C6, C5:C10, C6:C7, C7:C8, C8:C9, C9:C10

Angles: O1–C2–C3 126°, O1–C2–O11 123°, C3–C2–O11 111°, C2–C3–C4 113°, C3–C4–C5 112°, C4–C5–C6 121°, C4–C5–C10 121°, C6–C5–C10 119°, C5–C6–C7 121°, C6–C7–C8 120°, C7–C8–C9 120°, C8–C9–C10 120°, C5–C10–C9 121°, C2–O11–C12 115°, O11–C12–C13 111°, C12–C13–C14 120°, C12–C13–O15 115°, C14–C13–O15 59°, C13–C14–O15 59°, C13–O15–C14 61°